Enthalpies of homolysis of CS(=O)c1ccc(C(F)F)o1 (computed, isolated molecules, 298.15 K, ±0.5 kcal/mol)

| bond | radicals formed | enthalpy of homolysis (kcal/mol) |
| --- | --- | --- |
| C-S | methyl radical, [CH3] + O=[S]c1ccc(C(F)F)o1 | 51.6 |
| C-S | C[S]=O + FC(F)c1cc[c]o1 | 69.7 |
| C-C | CS(=O)c1cc[c]o1 + F[CH]F | 111.7 |
| C-F | CS(=O)c1ccc([CH]F)o1 + fluorine atom, [F] | 105.0 |
| C-H | [CH2]S(=O)c1ccc(C(F)F)o1 + hydrogen atom, [H] | 103.1 |
| C-H | CS(=O)c1[c]cc(C(F)F)o1 + hydrogen atom, [H] | 121.3 |
| C-H | CS(=O)c1c[c]c(C(F)F)o1 + hydrogen atom, [H] | 121.0 |
| C-H | CS(=O)c1ccc([C](F)F)o1 + hydrogen atom, [H] | 93.8 |